Calculated electron affinities of radicals (gas phase, 298.15 K, ±0.5 kcal/mol)

{"radical": "CC([NH])(O)C1CCC1", "anion": "CC([NH-])(O)C1CCC1", "electron_affinity_kcal_per_mol": 34.1}
{"radical": "C[N]c1cncc(C)c1", "anion": "C[N-]c1cncc(C)c1", "electron_affinity_kcal_per_mol": 42.1}
{"radical": "[CH2]C(=O)CC(C)OC", "anion": "[CH2-]C(=O)CC(C)OC", "electron_affinity_kcal_per_mol": 46.1}
{"radical": "COC(C)[CH]C(C)=O", "anion": "COC(C)[CH-]C(C)=O", "electron_affinity_kcal_per_mol": 47.2}
{"radical": "CC(N)([O])C1CCC1", "anion": "CC(N)([O-])C1CCC1", "electron_affinity_kcal_per_mol": 50.5}